**Proton affinities (computed, gas phase, 298.15 K, from a machine-learned potential, ±0.019 eV)**

Clc1ncco1:

| ion formed | atom | proton affinity (eV) |
| --- | --- | --- |
| Clc1[nH+]cco1 | N | 8.938 |

CC(C)C#CCN:

| ion formed | atom | proton affinity (eV) |
| --- | --- | --- |
| CC(C)C#CC[NH3+] | N | 9.438 |